Conformers, computed (isolated molecules, atoms numbered as in the SMILES, hydrogens last, ±0.4 kJ/mol):

C[S@](=O)[C@H](c1ccccc1)C1CC1:

{"conformer": "1", "shape": "C1-S2-C4-C5 -60°; S2-C4-C5-C6 116°; S2-C4-C11-C12 -149°", "relative_energy_kj_per_mol": 0.0}
{"conformer": "2", "shape": "C1-S2-C4-C5 53°; S2-C4-C5-C6 -111°; S2-C4-C11-C12 -80°", "relative_energy_kj_per_mol": 0.8}
{"conformer": "3", "shape": "C1-S2-C4-C5 -66°; S2-C4-C5-C6 132°; S2-C4-C11-C12 163°", "relative_energy_kj_per_mol": 0.8}
{"conformer": "4", "shape": "C1-S2-C4-C5 -170°; S2-C4-C5-C6 -64°; S2-C4-C11-C12 -169°", "relative_energy_kj_per_mol": 4.0}
{"conformer": "5", "shape": "C1-S2-C4-C5 -63°; S2-C4-C5-C6 -67°; S2-C4-C11-C12 -53°", "relative_energy_kj_per_mol": 5.7}

C[S@](=O)[C@@H](c1ccccc1)C1CC1:

{"conformer": "1", "shape": "C1-S2-C4-C5 49°; S2-C4-C5-C6 -113°; S2-C4-C11-C12 150°", "relative_energy_kj_per_mol": 0.0}
{"conformer": "2", "shape": "C1-S2-C4-C5 -69°; S2-C4-C5-C6 -63°; S2-C4-C11-C12 147°", "relative_energy_kj_per_mol": 5.8}
{"conformer": "3", "shape": "C1-S2-C4-C5 52°; S2-C4-C5-C6 51°; S2-C4-C11-C12 -163°", "relative_energy_kj_per_mol": 7.1}
{"conformer": "4", "shape": "C1-S2-C4-C5 170°; S2-C4-C5-C6 -80°; S2-C4-C11-C12 101°", "relative_energy_kj_per_mol": 7.3}
{"conformer": "5", "shape": "C1-S2-C4-C5 56°; S2-C4-C5-C6 -110°; S2-C4-C11-C12 33°", "relative_energy_kj_per_mol": 8.1}

C=C[C@H](O/C=C/C=O)SC:

{"conformer": "1", "shape": "C1-C2-C3-O4 -7°; C2-C3-O4-C5 -69°; C3-O4-C5-C6 179°; C5-C6-C7-O8 -180°; C2-C3-S9-C10 -172°", "relative_energy_kj_per_mol": 0.0}
{"conformer": "2", "shape": "C1-C2-C3-O4 -131°; C2-C3-O4-C5 81°; C3-O4-C5-C6 -2°; C5-C6-C7-O8 -179°; C2-C3-S9-C10 -177°", "relative_energy_kj_per_mol": 2.2}
{"conformer": "3", "shape": "C1-C2-C3-O4 6°; C2-C3-O4-C5 159°; C3-O4-C5-C6 3°; C5-C6-C7-O8 1°; C2-C3-S9-C10 60°", "relative_energy_kj_per_mol": 3.6}
{"conformer": "4", "shape": "C1-C2-C3-O4 -133°; C2-C3-O4-C5 160°; C3-O4-C5-C6 3°; C5-C6-C7-O8 179°; C2-C3-S9-C10 -75°", "relative_energy_kj_per_mol": 4.0}
{"conformer": "5", "shape": "C1-C2-C3-O4 -116°; C2-C3-O4-C5 -66°; C3-O4-C5-C6 173°; C5-C6-C7-O8 -180°; C2-C3-S9-C10 -177°", "relative_energy_kj_per_mol": 4.0}

CC(C)[C@H]1O[C@](O)(/C=N/O)[C@@H]1C(=O)Nc1nccc2ccccc12:

{"conformer": "1", "shape": "C1-C2-C4-O5 -174°; O5-C6-O7-H33 -112°; O5-C6-C8-N9 130°; C8-N9-O10-H35 180°; C6-C11-C12-O13 -75°; hydrogen bond O7-H···N9 2.08 Å", "relative_energy_kj_per_mol": 0.0}
{"conformer": "2", "shape": "C1-C2-C4-O5 -56°; O5-C6-O7-H33 -112°; O5-C6-C8-N9 129°; C8-N9-O10-H35 180°; C6-C11-C12-O13 -73°; hydrogen bond O7-H···N9 2.07 Å", "relative_energy_kj_per_mol": 4.8}
{"conformer": "3", "shape": "C1-C2-C4-O5 67°; O5-C6-O7-H33 -107°; O5-C6-C8-N9 125°; C8-N9-O10-H35 -177°; C6-C11-C12-O13 -94°; hydrogen bond O7-H···N9 2.07 Å", "relative_energy_kj_per_mol": 7.2}
{"conformer": "4", "shape": "C1-C2-C4-O5 -53°; O5-C6-O7-H33 151°; O5-C6-C8-N9 -123°; C8-N9-O10-H35 -177°; C6-C11-C12-O13 -101°; hydrogen bond O7-H···N16 1.93 Å", "relative_energy_kj_per_mol": 7.5}
{"conformer": "5", "shape": "C1-C2-C4-O5 -175°; O5-C6-O7-H33 -109°; O5-C6-C8-N9 125°; C8-N9-O10-H35 -179°; C6-C11-C12-O13 -9°; hydrogen bond O7-H···N9 2.03 Å", "relative_energy_kj_per_mol": 11.5}

CC(C)[C@H]1O[C@](O)(/C=N\O)[C@H]1C(=O)Nc1nccc2ccccc12:

{"conformer": "1", "shape": "C1-C2-C4-O5 -174°; O5-C6-O7-H33 93°; O5-C6-C8-N9 -154°; C8-N9-O10-H35 180°; C6-C11-C12-O13 26°; hydrogen bond O7-H···O13 1.81 Å", "relative_energy_kj_per_mol": 0.0}
{"conformer": "2", "shape": "C1-C2-C4-O5 57°; O5-C6-O7-H33 -169°; O5-C6-C8-N9 -176°; C8-N9-O10-H35 179°; C6-C11-C12-O13 -159°; hydrogen bond O7-H···O10 2.07 Å; hydrogen bond N14-H···O7 2.02 Å", "relative_energy_kj_per_mol": 0.4}
{"conformer": "3", "shape": "C1-C2-C4-O5 72°; O5-C6-O7-H33 -76°; O5-C6-C8-N9 -162°; C8-N9-O10-H35 179°; C6-C11-C12-O13 156°; hydrogen bond N14-H···O7 2.30 Å; hydrogen bond N14-H···O10 2.16 Å", "relative_energy_kj_per_mol": 2.7}
{"conformer": "4", "shape": "C1-C2-C4-O5 74°; O5-C6-O7-H33 109°; O5-C6-C8-N9 -155°; C8-N9-O10-H35 -174°; C6-C11-C12-O13 5°; hydrogen bond O7-H···O13 1.79 Å", "relative_energy_kj_per_mol": 4.4}

O=C1N[C@H](OC(F)(F)F)[C@H]1Br:

{"conformer": "1", "shape": "N3-C4-O5-C6 90°; C4-O5-C6-F7 66°", "relative_energy_kj_per_mol": 0.0}
{"conformer": "2", "shape": "N3-C4-O5-C6 168°; C4-O5-C6-F7 176°", "relative_energy_kj_per_mol": 2.0}
{"conformer": "3", "shape": "N3-C4-O5-C6 -31°; C4-O5-C6-F7 -50°", "relative_energy_kj_per_mol": 9.4}

14
O=C1N[C@H](OC(F)(F)F)[C@H]1Br conformer 1, 0.0 kJ/mol
O -2.5278 2.0351 -0.0719
C -1.5270 1.3891 -0.0104
N -0.9673 0.4224 -0.8150
C 0.2386 0.2628 -0.0444
O 0.3741 -1.0088 0.5836
C 1.0072 -1.9351 -0.1590
F 2.2891 -1.6288 -0.3649
F 0.9439 -3.0888 0.4676
F 0.4475 -2.0703 -1.3700
C -0.3208 1.2955 0.9476
Br 0.6825 2.9125 1.1359
H -1.2698 -0.0009 -1.6766
H 1.1625 0.5260 -0.5525
H -0.5327 0.8894 1.9301

14
O=C1N[C@H](OC(F)(F)F)[C@H]1Br conformer 2, 2.0 kJ/mol
O 3.2696 -0.4958 0.1904
C 2.1157 -0.2231 0.0661
N 1.3865 0.9297 0.2675
C 0.1349 0.4070 -0.1847
O -0.8115 0.4157 0.8840
C -2.0852 0.1861 0.5121
F -2.8295 0.1369 1.5962
F -2.5590 1.1462 -0.2863
F -2.2119 -0.9663 -0.1520
C 0.8413 -0.9502 -0.4082
Br 0.9106 -1.5665 -2.2178
H 1.6493 1.8531 0.5700
H -0.2940 0.8778 -1.0662
H 0.4833 -1.7507 0.2288

14
O=C1N[C@H](OC(F)(F)F)[C@H]1Br conformer 3, 9.4 kJ/mol
O -0.3533 2.5262 1.3140
C -0.4694 1.4765 0.7605
N -0.4382 0.1681 1.1961
C -0.7791 -0.4230 -0.0700
O 0.1272 -1.3838 -0.6050
C 1.4438 -1.2719 -0.3472
F 1.9205 -0.0463 -0.5824
F 2.0799 -2.1236 -1.1272
F 1.7387 -1.5704 0.9194
C -0.7600 1.0018 -0.6760
Br -2.4350 1.6143 -1.3726
H -0.3502 -0.2301 2.1167
H -1.7398 -0.9250 -0.1176
H 0.0150 1.1873 -1.4086